Computed geometry (isolated molecules, Å, at the energy minimum)

14
C5H5N3O
N 1.9465 0.1401 -0.6341
H 1.7457 -0.5796 -1.3044
H -0.8647 1.4411 -0.7718
H -1.1779 0.8866 1.5816
C -0.5845 -0.4969 -1.4664
N -0.6132 -1.2842 -2.3128
C -1.3061 0.1027 0.8380
N -0.4732 -2.1747 1.8243
O 1.1577 1.5643 0.9435
H -2.3597 0.0261 0.5780
C 0.9721 0.7774 0.0399
C -0.4775 0.4932 -0.3967
C -0.8571 -1.1692 1.4039
H 2.8919 0.2733 -0.3231

Structure: N#CC[C@H](C#N)C(N)=O

14
C6H5N3
C 0.8755 1.6763 -0.9621
H 1.0451 0.2791 1.3199
N -1.4647 -1.7796 -1.7417
H -1.1008 1.0301 -0.7267
C 0.1654 0.0320 0.7250
H 1.3964 -0.9295 -0.7608
N -1.7768 -0.5580 2.3837
C -0.9183 -0.3004 1.6543
N 1.7863 1.9546 -1.6167
H 0.7814 -2.0297 0.4740
H -0.5050 2.0855 0.5527
C -0.5758 -1.5451 -1.0416
C 0.5264 -1.1781 -0.1534
C -0.2351 1.2629 -0.1066

Structure: N#CCC(C#N)CC#N

17
C6H7N3O
H -0.5213 -1.2847 -0.1272
N 1.9685 -1.8785 1.3686
N -0.2286 -0.6072 -2.6243
H 1.6250 1.0525 0.2895
H 1.3689 1.1563 2.0328
C -0.3928 0.6271 0.8788
C -0.8139 -0.2480 -0.3005
O 0.2075 1.4074 -1.7026
H 0.1602 -0.3179 -3.5030
C -0.2182 0.2720 -1.5968
C 1.6168 -0.7802 1.2882
C -1.1334 0.2318 2.0807
H -0.5005 -1.5629 -2.4986
C 1.1243 0.5886 1.1372
N -1.7155 -0.0872 3.0271
H -0.6470 1.6612 0.6481
H -1.9001 -0.2302 -0.3981

Structure: N#CC[C@H](C#N)CC(N)=O

16
C6H7FN2
C -0.2861 0.4611 0.7471
C 0.5391 0.3462 2.0058
H 1.3004 -0.1411 -0.5665
C 0.2586 -0.4103 -0.3884
N -0.4192 2.2509 -2.5096
N 0.1544 -2.9374 0.3049
C -0.4770 1.1496 -2.1640
F 1.8407 0.7456 1.7321
C 0.2214 -1.8264 -0.0083
C -0.5368 -0.2333 -1.6934
H 0.5807 -0.6799 2.3706
H -0.2908 1.4989 0.4130
H -1.3151 0.1735 0.9720
H 0.1492 0.9942 2.7879
H -0.1395 -0.8858 -2.4690
H -1.5800 -0.5058 -1.5343

Structure: N#CC[C@H](C#N)CCF

23
C11H9ClN2
H -0.1475 -0.9013 -3.1380
C -0.9713 1.9201 1.6891
C 0.2354 -0.8052 -2.1236
H -1.8295 2.4795 2.0301
H -2.0816 0.1452 1.2640
C 0.2844 2.5130 1.6818
N -3.1123 -0.7746 -1.3455
C -0.1425 -1.5289 0.3143
Cl 0.4572 4.1484 2.2188
H 0.2137 0.2501 -1.8530
C -1.1030 0.6060 1.2582
H 2.3739 2.2872 1.2662
H 2.1290 -0.0527 0.4997
C 0.0056 -0.1187 0.8182
N 2.7076 -1.6571 -2.0207
H 0.8191 -2.0400 0.3628
H -0.8413 -2.0853 0.9385
C 1.2567 0.4981 0.8281
C 1.4043 1.8121 1.2572
H -0.6212 -2.6619 -1.4497
C 1.6207 -1.2697 -2.0888
C -2.0219 -1.1504 -1.2618
C -0.6355 -1.6140 -1.1459

Structure: N#CC[C@H](C#N)Cc1ccc(Cl)cc1

23
C11H10N2
C 1.3917 1.5417 -1.5970
C -0.7964 -0.1270 -0.2156
N 1.3776 2.6950 -1.6779
H 3.2329 0.1090 -0.3194
C -0.8769 -1.0268 0.8479
C 2.3364 -1.7673 -0.1393
C -0.0308 -0.4891 -1.4596
H -2.6789 0.8292 3.0374
C -1.4113 1.1199 -0.0930
H 1.9041 -0.3028 -2.3797
H -2.5574 2.4313 1.1544
C -1.5509 -0.6848 2.0156
C 2.2321 -0.3140 -0.2526
N 2.3883 -2.9204 -0.0763
C -2.0848 1.4628 1.0736
H -1.3617 1.8256 -0.9115
H -0.5524 -0.1300 -2.3465
H 1.7594 0.0739 0.6493
C 1.4038 0.0794 -1.4884
H 0.0492 -1.5732 -1.5420
H -1.6069 -1.3933 2.8296
H -0.4134 -2.0015 0.7596
C -2.1538 0.5624 2.1315

Structure: N#CC[C@H](C#N)Cc1ccccc1